Effects of one substituent, computed (gas phase, 298.15 K, from a machine-learned potential, ±0.02 eV)

Addition of hydrogen cyanide to the carbonyl group with C#N

{"substituent": "dimethylamino", "molecule": "CN(C)CC(=O)CN[N+](=O)[O-]", "product": "CN(C)CC(O)(C#N)CN[N+](=O)[O-]", "reaction_enthalpy_ev": -0.556}
{"substituent": "nitro", "molecule": "O=C(CN[N+](=O)[O-])C[N+](=O)[O-]", "product": "N#CC(O)(CN[N+](=O)[O-])C[N+](=O)[O-]", "reaction_enthalpy_ev": -0.531}
{"substituent": "acetoxy", "molecule": "CC(=O)OCC(=O)CN[N+](=O)[O-]", "product": "CC(=O)OCC(O)(C#N)CN[N+](=O)[O-]", "reaction_enthalpy_ev": -0.493}
{"substituent": "methylsulfonyl", "molecule": "CS(=O)(=O)CC(=O)CN[N+](=O)[O-]", "product": "CS(=O)(=O)CC(O)(C#N)CN[N+](=O)[O-]", "reaction_enthalpy_ev": -0.458}
{"substituent": "ethynyl", "molecule": "C#CCC(=O)CN[N+](=O)[O-]", "product": "C#CCC(O)(C#N)CN[N+](=O)[O-]", "reaction_enthalpy_ev": -0.457}
{"substituent": "methylthio", "molecule": "CSCC(=O)CN[N+](=O)[O-]", "product": "CSCC(O)(C#N)CN[N+](=O)[O-]", "reaction_enthalpy_ev": -0.443}
{"substituent": "H", "molecule": "CC(=O)CN[N+](=O)[O-]", "product": "CC(O)(C#N)CN[N+](=O)[O-]", "reaction_enthalpy_ev": -0.422}
{"substituent": "tert-butyl", "molecule": "CC(C)(C)CC(=O)CN[N+](=O)[O-]", "product": "CC(C)(C)CC(O)(C#N)CN[N+](=O)[O-]", "reaction_enthalpy_ev": -0.336}

Bond dissociation enthalpy

{"substituent": "benzyl", "molecule": "NCOC(=O)c1cccc(Cc2ccccc2)c1", "product": "N[CH]OC(=O)c1cccc(Cc2ccccc2)c1 + [H]", "bond_dissociation_enthalpy_ev": 4.195}
{"substituent": "vinyl", "molecule": "C=Cc1cccc(C(=O)OCN)c1", "product": "C=Cc1cccc(C(=O)O[CH]N)c1 + [H]", "bond_dissociation_enthalpy_ev": 4.197}
{"substituent": "methylsulfonyl", "molecule": "CS(=O)(=O)c1cccc(C(=O)OCN)c1", "product": "CS(=O)(=O)c1cccc(C(=O)O[CH]N)c1 + [H]", "bond_dissociation_enthalpy_ev": 4.203}
{"substituent": "hydroxymethyl", "molecule": "NCOC(=O)c1cccc(CO)c1", "product": "N[CH]OC(=O)c1cccc(CO)c1 + [H]", "bond_dissociation_enthalpy_ev": 4.208}
{"substituent": "acetamido", "molecule": "CC(=O)Nc1cccc(C(=O)OCN)c1", "product": "CC(=O)Nc1cccc(C(=O)O[CH]N)c1 + [H]", "bond_dissociation_enthalpy_ev": 4.244}
{"substituent": "carbamoyl", "molecule": "NCOC(=O)c1cccc(C(N)=O)c1", "product": "N[CH]OC(=O)c1cccc(C(N)=O)c1 + [H]", "bond_dissociation_enthalpy_ev": 4.247}
{"substituent": "phenyl", "molecule": "NCOC(=O)c1cccc(-c2ccccc2)c1", "product": "N[CH]OC(=O)c1cccc(-c2ccccc2)c1 + [H]", "bond_dissociation_enthalpy_ev": 4.259}
{"substituent": "isopropyl", "molecule": "CC(C)c1cccc(C(=O)OCN)c1", "product": "CC(C)c1cccc(C(=O)O[CH]N)c1 + [H]", "bond_dissociation_enthalpy_ev": 4.259}
{"substituent": "ethyl", "molecule": "CCc1cccc(C(=O)OCN)c1", "product": "CCc1cccc(C(=O)O[CH]N)c1 + [H]", "bond_dissociation_enthalpy_ev": 4.260}
{"substituent": "formyl", "molecule": "NCOC(=O)c1cccc(C=O)c1", "product": "N[CH]OC(=O)c1cccc(C=O)c1 + [H]", "bond_dissociation_enthalpy_ev": 4.260}
{"substituent": "chloro", "molecule": "NCOC(=O)c1cccc(Cl)c1", "product": "N[CH]OC(=O)c1cccc(Cl)c1 + [H]", "bond_dissociation_enthalpy_ev": 4.260}
{"substituent": "ethynyl", "molecule": "C#Cc1cccc(C(=O)OCN)c1", "product": "C#Cc1cccc(C(=O)O[CH]N)c1 + [H]", "bond_dissociation_enthalpy_ev": 4.262}

Deprotonation enthalpy

{"substituent": "methylsulfonyl", "molecule": "CC(=O)OCC(N)CS(C)(=O)=O", "product": "CC(=O)OCC([NH-])CS(C)(=O)=O", "deprotonation_enthalpy_ev": 16.088}
{"substituent": "acetamido", "molecule": "CC(=O)NCC(N)COC(C)=O", "product": "CC(=O)NCC([NH-])COC(C)=O", "deprotonation_enthalpy_ev": 16.318}
{"substituent": "hydroxy", "molecule": "CC(=O)OCC(N)CO", "product": "CC(=O)OCC([NH-])CO", "deprotonation_enthalpy_ev": 16.321}
{"substituent": "acetyl", "molecule": "CC(=O)CC(N)COC(C)=O", "product": "CC(=O)CC([NH-])COC(C)=O", "deprotonation_enthalpy_ev": 16.478}
{"substituent": "trifluoromethyl", "molecule": "CC(=O)OCC(N)CC(F)(F)F", "product": "CC(=O)OCC([NH-])CC(F)(F)F", "deprotonation_enthalpy_ev": 16.513}
{"substituent": "acetoxy", "molecule": "CC(=O)OCC(N)COC(C)=O", "product": "CC(=O)OCC([NH-])COC(C)=O", "deprotonation_enthalpy_ev": 16.593}
{"substituent": "aminomethyl", "molecule": "CC(=O)OCC(N)CCN", "product": "CC(=O)OCC([NH-])CCN", "deprotonation_enthalpy_ev": 16.605}
{"substituent": "tert-butyl", "molecule": "CC(=O)OCC(N)CC(C)(C)C", "product": "CC(=O)OCC([NH-])CC(C)(C)C", "deprotonation_enthalpy_ev": 16.619}
{"substituent": "ethynyl", "molecule": "C#CCC(N)COC(C)=O", "product": "C#CCC([NH-])COC(C)=O", "deprotonation_enthalpy_ev": 16.636}
{"substituent": "methyl", "molecule": "CCC(N)COC(C)=O", "product": "CCC([NH-])COC(C)=O", "deprotonation_enthalpy_ev": 16.772}
{"substituent": "ethyl", "molecule": "CCCC(N)COC(C)=O", "product": "CCCC([NH-])COC(C)=O", "deprotonation_enthalpy_ev": 16.782}
{"substituent": "H", "molecule": "CC(=O)OCC(C)N", "product": "CC(=O)OCC(C)[NH-]", "deprotonation_enthalpy_ev": 16.849}